# Bond strengths (calculated, gas phase, 298.15 K, ±2 kJ/mol)

## Fc1ccc(S)nc1

bond: radicals formed; bond dissociation enthalpy (kJ/mol)
C-F: [F] + Sc1cc[c]cn1; 525
C-S: Fc1cc[c]nc1 + [SH]; 356
C-H: Fc1[c]cc(S)nc1 + [H]; 480
C-H: Fc1c[c]c(S)nc1 + [H]; 475
S-H: Fc1ccc([S])nc1 + [H]; 357
C-H: Fc1[c]nc(S)cc1 + [H]; 456

## c1nc2c([nH]1)CSCC2

C-H: [c]1nc2c([nH]1)CSCC2 + [H]; 487
N-H: C1=NC2=C(CSCC2)[N]1 + [H]; 379
C-H: [CH]1SCCc2nc[nH]c21 + [H]; 340
C-H: [CH]1Cc2nc[nH]c2CS1 + [H]; 393
C-H: [CH]1CSCc2[nH]cnc21 + [H]; 373